Distorted molecules: calculated positions (pm) and forces (nN, ±0.014); atoms in the order of the SMILES, hydrogens last

O=C(CCCO)C[C@H](O)[SiH3]:

Energy above the relaxed shape: 653 zJ

24
positions, forces
O -140.3 21.3 -79.2 7.583 1.692 4.321
C -33.4 41.6 1.5 -12.155 -12.028 -3.181
C -3.2 163.2 55.8 4.215 8.092 1.607
C -29.6 280.1 -38.3 -0.399 -4.804 -0.337
C 70.8 285.1 -142.5 -6.378 -0.620 -7.386
O 93.0 162.1 -209.4 -5.421 -3.256 -1.589
C 15.3 -88.9 76.7 -0.972 1.140 -4.817
C -53.1 -224.9 27.5 16.613 0.246 -0.020
O -172.3 -238.6 60.7 -15.314 5.400 -4.090
Si 38.9 -375.8 112.5 -0.030 -0.849 0.435
H 108.9 168.0 71.7 -1.683 -0.382 0.799
H -55.6 187.0 150.7 0.531 -1.355 -0.601
H -122.4 267.6 -88.6 -1.817 0.154 0.212
H -22.6 363.9 16.6 -0.430 5.075 2.770
H 158.5 321.0 -119.1 7.654 2.407 2.788
H 31.1 358.3 -218.5 0.673 -0.613 0.734
H -3.5 120.9 -240.2 5.906 2.767 2.097
H 18.5 -69.3 180.5 -0.648 0.104 1.995
H 116.1 -84.9 44.9 2.614 -1.033 -0.321
H -17.0 -236.9 -78.7 -1.502 0.399 0.524
H -214.1 -159.3 -10.1 0.748 -4.525 4.889
H -6.1 -514.1 55.3 0.219 2.002 0.897
H 183.0 -369.7 96.7 0.954 0.161 -0.836
H 37.5 -369.4 263.9 -0.955 -0.173 -0.887

C/N=C(\Cc1ccncc1)C(F)F:

Energy above the relaxed shape: 56 zJ

23
positions, forces
C 58.1 -107.0 202.2 3.282 -0.375 1.201
N 165.4 -119.6 99.5 -1.483 0.010 1.822
C 171.6 -28.1 12.6 -1.004 0.394 -0.029
C 82.3 95.3 -2.5 1.336 -0.083 -0.606
C -62.4 61.9 -28.6 -0.309 -1.143 -1.450
C -104.5 -37.4 -123.1 5.073 1.624 1.942
C -234.5 -58.9 -142.0 -4.988 -0.143 -0.112
N -336.1 8.0 -78.8 1.852 0.341 0.646
C -295.0 100.3 10.8 -3.228 -0.045 -1.343
C -163.0 130.3 35.1 1.049 1.444 1.851
C 278.5 -47.8 -87.1 1.647 -2.670 -2.324
F 360.9 57.2 -90.5 0.523 1.425 -0.164
F 224.8 -61.0 -215.5 0.143 0.480 1.319
H -25.2 -162.3 167.0 -1.462 -0.692 -0.352
H 96.4 -154.4 296.4 -0.657 0.621 -1.459
H 31.1 -3.9 224.3 -0.180 -0.030 -0.148
H 94.0 157.1 88.1 -0.338 -0.282 -0.617
H 125.0 153.0 -87.5 -0.670 -0.320 0.806
H -29.5 -96.5 -175.5 -0.324 0.276 0.060
H -267.2 -134.1 -212.6 -0.090 -0.002 -0.020
H -376.4 160.5 58.7 1.330 -1.191 -0.549
H -139.6 208.4 109.4 -0.126 -0.732 -0.754
H 341.9 -138.7 -71.6 -1.377 1.088 0.282

N#Cc1ccc([C@@H]2C=C[C@H](CF)C=C2)cc1:

Energy above the relaxed shape: 1029 zJ

28
positions, forces
N 436.2 -393.7 -155.6 10.292 -6.483 -4.173
C 345.6 -340.6 -122.2 -4.675 2.925 1.670
C 245.6 -268.8 -73.6 -12.907 10.060 6.341
C 171.5 -298.4 50.6 1.416 -1.583 -2.473
C 64.7 -231.9 117.5 9.106 3.910 -13.548
C 44.4 -114.1 49.1 -9.392 6.025 3.443
C -87.4 -13.7 120.5 3.764 -5.480 -3.346
C -202.1 -14.1 26.6 5.979 -13.839 4.506
C -222.6 97.6 -13.2 -13.264 17.822 -11.934
C -179.1 241.5 15.7 2.079 -1.502 -2.832
C -122.6 308.6 -119.3 -2.146 4.651 2.048
F -21.5 237.3 -177.0 -0.550 -0.649 -0.141
C -63.6 230.6 107.8 -2.620 7.444 0.358
C -34.1 115.3 153.9 7.397 -3.600 6.611
C 86.8 -64.1 -73.5 4.188 -7.550 3.949
C 190.6 -139.6 -124.3 5.665 0.078 -6.203
H 199.7 -390.8 87.4 0.931 -2.947 1.767
H 27.7 -267.5 198.3 -4.188 -2.984 8.290
H -105.7 -80.3 199.1 -0.565 -0.608 2.881
H -230.4 -112.1 -17.9 -0.644 1.729 0.982
H -332.2 116.7 -95.7 5.114 -1.409 3.094
H -267.5 300.3 48.8 1.206 -0.328 -0.124
H -73.2 416.0 -91.6 -2.184 -3.892 -0.844
H -212.1 327.7 -189.5 2.634 -0.869 1.045
H -24.1 327.3 150.3 0.037 -2.103 -1.024
H 57.7 110.4 229.2 -3.203 0.086 -2.345
H 73.1 27.9 -113.3 -1.801 4.256 -1.346
H 243.4 -82.5 -218.1 -1.678 -3.158 3.343

O/C(=C\CF)CC1CCC1:

Energy above the relaxed shape: 282 zJ

23
positions, forces
O -200.2 -51.2 -112.0 3.460 0.211 -0.252
C -100.0 43.5 -89.4 -7.423 7.422 3.666
C -147.1 175.4 -41.7 9.310 -5.687 -1.663
C -275.5 225.0 -10.6 -6.665 -4.183 -5.031
F -358.1 113.4 47.8 1.383 2.168 -0.448
C 40.3 4.8 -106.0 -1.721 -1.451 -6.477
C 81.3 -107.6 -17.6 2.376 2.239 -0.078
C 96.0 -66.4 123.1 -0.810 2.731 8.253
C 226.1 -149.0 142.5 -4.534 -3.187 -4.489
C 230.7 -142.1 -15.7 1.229 -2.031 -0.403
H -275.1 -22.8 -60.0 -0.805 0.343 0.349
H -61.5 242.3 -18.7 -1.063 -0.709 -0.190
H -336.6 245.4 -108.6 1.446 -0.217 2.778
H -283.3 307.9 51.2 0.128 1.939 2.138
H 108.3 89.9 -109.0 -0.252 -0.054 0.846
H 34.7 -28.7 -219.0 0.979 0.267 2.797
H 21.6 -193.2 -22.0 -1.592 -1.983 -0.884
H 13.1 -79.1 204.5 1.796 -0.320 -2.677
H 122.2 41.4 140.1 -0.314 -1.017 -1.204
H 196.0 -253.3 168.0 0.742 1.059 0.116
H 307.8 -118.7 197.1 2.516 1.477 2.002
H 258.5 -232.9 -72.2 -0.033 0.406 0.664
H 294.6 -63.1 -53.9 -0.157 0.581 0.186

N#C[C@H](CCCl)C(=O)O:

Energy above the relaxed shape: 397 zJ

15
positions, forces
N 52.9 231.7 134.7 3.738 12.812 4.482
C 26.5 130.2 103.2 -5.533 -14.606 -6.772
C -19.8 -0.9 35.7 0.136 0.373 7.923
C 33.5 -23.2 -101.1 -14.001 -2.956 0.203
C 168.6 -29.6 -108.4 11.384 9.879 -7.679
Cl 259.6 -140.4 -20.1 0.883 -2.523 1.332
C -173.9 -31.3 59.7 3.333 3.484 0.653
O -239.8 -51.3 -37.7 -1.832 -0.792 1.525
O -212.3 -13.6 196.0 5.001 -0.970 -4.794
H 27.2 -71.7 105.6 0.090 -0.459 -0.368
H -17.4 -123.6 -126.5 1.313 2.035 -0.113
H -28.1 51.5 -157.1 2.366 -0.709 -0.899
H 203.3 -18.3 -226.1 -1.129 -1.871 4.399
H 210.6 79.9 -80.6 -1.211 -3.567 -0.147
H -304.2 -12.5 192.7 -4.538 -0.127 0.255

COCCCOO:

Energy above the relaxed shape: 129 zJ

17
positions, forces
C 162.4 74.3 164.7 -4.940 1.687 -0.678
O 85.1 -14.1 78.1 2.617 1.437 1.387
C -49.8 16.9 80.9 -2.307 -5.507 1.217
C -119.0 -77.0 -23.5 -1.202 2.544 1.057
C -113.9 -17.3 -166.3 1.936 -0.407 0.864
O 16.2 44.0 -200.1 -1.836 -2.775 1.331
O 106.7 -69.0 -189.2 -2.157 -0.061 -11.580
H 124.7 63.0 269.9 0.595 0.431 -1.414
H 149.5 182.3 127.4 0.327 -2.364 1.130
H 261.4 45.2 157.2 2.937 -0.850 -0.183
H -71.7 115.5 54.9 -0.192 3.071 -0.445
H -93.1 -7.5 184.4 0.870 0.811 -1.865
H -78.0 -176.7 -19.8 0.501 -0.222 0.039
H -225.6 -85.7 10.4 1.123 0.109 -0.971
H -178.4 66.8 -178.0 -1.165 0.784 -0.008
H -140.4 -98.5 -234.4 0.404 0.589 -0.606
H 129.6 -69.8 -105.3 2.487 0.725 10.726

C/C=C/C(=O)OCBr:

Energy above the relaxed shape: 49 zJ

15
positions, forces
C 264.6 -97.9 115.1 -3.798 -3.325 -1.821
C 140.7 -15.2 88.7 -0.409 -2.224 -1.344
C 39.8 -49.1 4.7 0.996 3.446 2.604
C -75.6 45.5 -11.7 3.664 -2.532 0.996
O -91.1 149.5 42.8 -0.427 2.279 1.041
O -159.0 -9.6 -97.2 -3.396 0.096 -2.212
C -273.5 68.5 -125.3 -0.693 0.688 0.594
Br -242.1 196.8 -269.8 0.125 -0.355 0.176
H 259.9 -193.1 51.2 0.182 1.992 1.650
H 349.3 -45.5 85.4 2.541 1.545 -0.420
H 269.0 -125.4 219.8 0.302 -0.004 0.188
H 132.1 75.2 143.2 -0.254 1.350 0.517
H 36.1 -137.0 -51.5 0.192 -1.929 -1.151
H -351.9 1.6 -161.4 0.507 0.340 0.348
H -303.1 133.0 -39.0 0.470 -1.369 -1.168

C=C[C@H](CC)S/C=C\[S@@](C)=O:

Energy above the relaxed shape: 170 zJ

25
positions, forces
C 280.4 -110.0 -21.3 -3.063 -0.914 1.386
C 172.2 -71.4 -95.2 1.873 -5.856 8.314
C 34.2 -112.7 -56.4 -0.092 -1.980 0.340
C -33.9 -195.0 -169.4 -1.413 4.472 -1.555
C 35.2 -322.8 -197.4 -3.836 -1.970 -1.492
S -62.8 34.1 -26.5 -2.577 0.380 -1.723
C 14.8 107.6 105.1 3.991 -3.538 1.427
C -16.7 224.4 157.6 2.563 2.037 3.761
S -133.4 334.2 94.0 0.528 2.952 -1.436
C -271.3 288.4 194.7 3.415 -0.597 1.221
O -90.6 473.5 135.3 -0.676 -2.221 -0.336
H 378.6 -76.8 -42.2 1.228 0.400 -0.631
H 270.7 -174.5 71.6 -0.086 1.341 -2.082
H 190.8 -14.2 -173.3 0.406 4.257 -5.920
H 29.6 -175.3 38.3 0.776 1.118 -1.649
H -33.2 -128.1 -263.0 0.195 -1.381 1.831
H -142.5 -205.1 -149.1 0.992 -0.393 0.278
H 32.6 -385.7 -111.1 -0.106 -1.020 0.806
H -16.6 -374.1 -283.4 0.803 0.494 1.541
H 133.6 -310.2 -224.7 3.565 0.678 -0.936
H 102.0 41.7 146.7 -2.583 2.422 -0.877
H 43.6 269.6 243.5 -1.496 -1.202 -1.929
H -346.1 350.5 162.5 -3.478 1.881 -0.903
H -242.9 305.9 296.0 0.042 0.574 1.247
H -285.7 184.8 182.9 -0.972 -1.933 -0.688